Conformers of C/C=N\CBr, computed (gas phase, atoms numbered as in the SMILES, hydrogens last, machine-learned potential, ±0.1 kcal/mol)

conformer: shape, relative energy (kcal/mol)
1: C2-N3-C4-Br5 -73°, 0.00
2: C2-N3-C4-Br5 180°, 2.11